# Enthalpies of homolysis (computed, isolated molecules, 298.15 K, machine-learned potential, ±2 kJ/mol)

## CN(C)c1cccnc1C1CC1

bond,radicals formed,enthalpy of homolysis (kJ/mol)
C-H,CN(C)c1c[c]cnc1C1CC1 + [H],471.9
C-H,CN(C)c1[c]ccnc1C1CC1 + [H],466.1
C-H,CN(C)c1cccnc1C1[CH]C1 + [H],463.9
C-H,CN(C)c1cc[c]nc1C1CC1 + [H],450.3
C-C,CN(C)c1[c]nccc1 + [CH]1CC1,444.9
C-H,CN(C)c1cccnc1[C]1CC1 + [H],420.0
C-N,C[N]C + [c]1cccnc1C1CC1,389.2
C-H,[CH2]N(C)c1cccnc1C1CC1 + [H],383.7
C-N,[CH3] + C[N]c1cccnc1C1CC1,284.1

## CN(C)c1cccnc1CN

bond,radicals formed,enthalpy of homolysis (kJ/mol)
C-H,CN(C)c1c[c]cnc1CN + [H],470.6
C-H,CN(C)c1[c]ccnc1CN + [H],466.2
C-H,CN(C)c1cc[c]nc1CN + [H],451.7
N-H,CN(C)c1cccnc1C[NH] + [H],418.5
C-N,C[N]C + NCc1[c]cccn1,391.5
C-H,[CH2]N(C)c1cccnc1CN + [H],385.3
C-C,CN(C)c1[c]nccc1 + [CH2]N,369.2
C-H,CN(C)c1cccnc1[CH]N + [H],319.0
C-N,[CH2]c1ncccc1N(C)C + [NH2],311.3
C-N,[CH3] + C[N]c1cccnc1CN,286.1

## CN(C)c1cccnc1Cc1ccccc1

bond,radicals formed,enthalpy of homolysis (kJ/mol)
C-H,CN(C)c1cccnc1Cc1cc[c]cc1 + [H],471.8
C-H,CN(C)c1c[c]cnc1Cc1ccccc1 + [H],470.4
C-H,CN(C)c1cccnc1Cc1c[c]ccc1 + [H],469.9
C-H,CN(C)c1cccnc1Cc1[c]cccc1 + [H],469.7
C-H,CN(C)c1[c]ccnc1Cc1ccccc1 + [H],465.0
C-H,CN(C)c1cc[c]nc1Cc1ccccc1 + [H],449.6
C-N,C[N]C + [c]1cccnc1Cc1ccccc1,389.9
C-H,[CH2]N(C)c1cccnc1Cc1ccccc1 + [H],383.1
C-C,[CH2]c1ncccc1N(C)C + [c]1ccccc1,381.1
C-C,CN(C)c1[c]nccc1 + [CH2]c1ccccc1,347.3
C-H,CN(C)c1cccnc1[CH]c1ccccc1 + [H],341.1
C-N,[CH3] + C[N]c1cccnc1Cc1ccccc1,282.9